Heats of reaction (calculated, isolated molecules, 298.15 K, ±0.6 kcal/mol)

reaction: reaction enthalpy (kcal/mol) | ΔG (kcal/mol)
- SC1CCCC1Cl ⇌ SC1C=CCC1 + Cl (hydrogen chloride): 13.9 | 3.3
- SC1CCCC1Cl + ClCl (chlorine) ⇌ SC1CC(Cl)CC1Cl + Cl (hydrogen chloride): -29.7 | -28.7
- SC1CCCC1S + ClCl (chlorine) ⇌ SC1CCC(Cl)C1S + Cl (hydrogen chloride): -30.1 | -29.7
- SC1CCCC1S + ClCl (chlorine) ⇌ SC1CC(Cl)CC1S + Cl (hydrogen chloride): -30.2 | -29.3
- [N-]=[N+]=NC1CCCC1 + [H][H] (hydrogen) ⇌ NC1CCCC1 (aminocyclopentane) + N#N (nitrogen): -75.3 | -76.9
- [N-]=[N+]=NC1CCCC1 + ClCl (chlorine) ⇌ [N-]=[N+]=NC1(Cl)CCCC1 + Cl (hydrogen chloride): -32.5 | -31.4
- C#CC1CCCCC1F + ClCl (chlorine) ⇌ C#CC1C(F)CCCC1Cl + Cl (hydrogen chloride): -30.2 | -29.6
- C#CC1CCCCC1F + ClCl (chlorine) ⇌ C#CC1CCC(Cl)CC1F + Cl (hydrogen chloride): -30.5 | -30.1
- C#CC1CCCCC1O ⇌ C#CC1=CCCCC1 + O (water): 8.8 | -2.9
- C#CC1CCCCC1O ⇌ C#CC1C=CCCC1 + O (water): 13.1 | 1.4
- C#CC1CCCCC1S + ClCl (chlorine) ⇌ C#CC1CCCC(Cl)C1S + Cl (hydrogen chloride): -29.7 | -29.0
- C#CC1CCCCC1S + C (methane) ⇌ C#C (acetylene) + CC1CCCCC1S: 7.1 | 7.0